Conformers (calculated, gas phase, atoms numbered as in the SMILES, hydrogens last, from a machine-learned potential, ±0.1 kcal/mol)

**Clc1cccc(NCC2CC2)c1**

conformer	shape	ΔE (kcal/mol)
1	C5-C6-N7-C8 164°; C6-N7-C8-C9 -175°; N7-C8-C9-C10 81°	0.00
2	C5-C6-N7-C8 18°; C6-N7-C8-C9 174°; N7-C8-C9-C10 -81°	0.13
3	C5-C6-N7-C8 -158°; C6-N7-C8-C9 65°; N7-C8-C9-C10 152°	0.65
4	C5-C6-N7-C8 -165°; C6-N7-C8-C9 170°; N7-C8-C9-C10 148°	0.71
5	C5-C6-N7-C8 -17°; C6-N7-C8-C9 -170°; N7-C8-C9-C10 -148°	0.86

**N#C[C@@H](CO)CF**

conformer	shape	ΔE (kcal/mol)
1	C2-C3-C4-O5 59°; C3-C4-O5-H11 -72°; C2-C3-C6-F7 175°	0.00
2	C2-C3-C4-O5 -62°; C3-C4-O5-H11 69°; C2-C3-C6-F7 176°	0.74
3	C2-C3-C4-O5 61°; C3-C4-O5-H11 -71°; C2-C3-C6-F7 64°	0.97
4	C2-C3-C4-O5 -174°; C3-C4-O5-H11 -173°; C2-C3-C6-F7 -63°	0.99
5	C2-C3-C4-O5 -61°; C3-C4-O5-H11 71°; C2-C3-C6-F7 -64°	1.22

**C=C(C)c1ccc(CC(C)=O)s1**

conformer	shape	ΔE (kcal/mol)
1	C1-C2-C4-C5 178°; C6-C7-C8-C9 62°; C7-C8-C9-C10 73°	0.00
2	C1-C2-C4-C5 -179°; C6-C7-C8-C9 64°; C7-C8-C9-C10 66°	0.00
3	C1-C2-C4-C5 -24°; C6-C7-C8-C9 107°; C7-C8-C9-C10 -48°	1.03
4	C1-C2-C4-C5 19°; C6-C7-C8-C9 -66°; C7-C8-C9-C10 -70°	1.19
5	C1-C2-C4-C5 24°; C6-C7-C8-C9 71°; C7-C8-C9-C10 63°	1.20

**N=C(C[SiH3])OCCN**

conformer	shape	ΔE (kcal/mol)
1	N1-C2-C3-Si4 102°; N1-C2-O5-C6 -2°; C2-O5-C6-C7 -179°; O5-C6-C7-N8 65°; C6-C7-N8-H19 -63°	0.00
2	N1-C2-C3-Si4 -101°; N1-C2-O5-C6 1°; C2-O5-C6-C7 177°; O5-C6-C7-N8 -62°; C6-C7-N8-H19 54°	0.01
3	N1-C2-C3-Si4 101°; N1-C2-O5-C6 1°; C2-O5-C6-C7 -179°; O5-C6-C7-N8 -64°; C6-C7-N8-H19 -180°	0.20
4	N1-C2-C3-Si4 -97°; N1-C2-O5-C6 2°; C2-O5-C6-C7 83°; O5-C6-C7-N8 59°; C6-C7-N8-H19 60°	0.47
5	N1-C2-C3-Si4 -96°; N1-C2-O5-C6 0°; C2-O5-C6-C7 -86°; O5-C6-C7-N8 -63°; C6-C7-N8-H19 60°	0.84

**COC(=O)COCOCCCO**

conformer	shape	ΔE (kcal/mol)
1	C1-O2-C3-O4 0°; O2-C3-C5-O6 -176°; C3-C5-O6-C7 -54°; C5-O6-C7-O8 -35°; O6-C7-O8-C9 159°; hydrogen bond O12-H···O4 2.04 Å	0.00
2	C1-O2-C3-O4 -1°; O2-C3-C5-O6 177°; C3-C5-O6-C7 77°; C5-O6-C7-O8 -165°; O6-C7-O8-C9 68°; hydrogen bond O12-H···O4 2.02 Å	0.92
3	C1-O2-C3-O4 0°; O2-C3-C5-O6 172°; C3-C5-O6-C7 73°; C5-O6-C7-O8 158°; O6-C7-O8-C9 -68°; hydrogen bond O12-H···O8 2.03 Å	1.31
4	C1-O2-C3-O4 1°; O2-C3-C5-O6 -165°; C3-C5-O6-C7 89°; C5-O6-C7-O8 -62°; O6-C7-O8-C9 -75°	2.19
5	C1-O2-C3-O4 0°; O2-C3-C5-O6 176°; C3-C5-O6-C7 77°; C5-O6-C7-O8 66°; O6-C7-O8-C9 72°	2.36

**NS(=O)(=O)C(O)(O)C[C@@H]1CCCO1**

conformer	shape	ΔE (kcal/mol)
1	H14-N1-S2-O3 -28°; N1-S2-C5-O6 -51°; S2-C5-O6-H16 154°; S2-C5-O7-H17 59°; S2-C5-C8-C9 178°; hydrogen bond O6-H···O13 1.82 Å	0.00
2	H14-N1-S2-O3 119°; N1-S2-C5-O6 50°; S2-C5-O6-H16 -63°; S2-C5-O7-H17 -91°; S2-C5-C8-C9 64°; hydrogen bond O7-H···O13 1.82 Å	0.02
3	H14-N1-S2-O3 23°; N1-S2-C5-O6 59°; S2-C5-O6-H16 148°; S2-C5-O7-H17 67°; S2-C5-C8-C9 -179°; hydrogen bond O6-H···O13 1.82 Å	0.23
4	H14-N1-S2-O3 12°; N1-S2-C5-O6 179°; S2-C5-O6-H16 148°; S2-C5-O7-H17 69°; S2-C5-C8-C9 -177°; hydrogen bond O6-H···O13 1.80 Å	0.98
5	H14-N1-S2-O3 -21°; N1-S2-C5-O6 -68°; S2-C5-O6-H16 -61°; S2-C5-O7-H17 -95°; S2-C5-C8-C9 63°; hydrogen bond O7-H···O13 1.81 Å	1.33